Bonds broken and formed, computed (isolated molecules, 298.15 K, bond dissociation enthalpies in kcal/mol, from a machine-learned potential, ±0.5 kcal/mol):

O=C(O)Cc1cnn[nH]1 + N (ammonia) -> NC(=O)O + Cc1cnn[nH]1
Broken: C-C in O=C(O)Cc1cnn[nH]1 81.4, N-H in N (ammonia) 107.2
Formed: C-N in NC(=O)O 104.0, C-H in Cc1cnn[nH]1 90.5
ΔH = 188.6 - 194.5 = -5.9 kcal/mol